Relaxed molecules, calculated positions (Å). Atoms in the order of the SMILES, hydrogens last

C[S@@](=O)[C@@H]1CC[C@@H](CCO)C1

Positions:
C1 0.685 0.574 -3.705
S2 0.626 -0.632 -2.377
O3 1.933 -0.554 -1.671
C4 -0.585 0.218 -1.324
C5 -0.079 1.586 -0.824
C6 -0.268 1.542 0.694
C7 -0.016 0.077 1.038
C8 -0.411 -0.322 2.449
C9 -0.152 -1.787 2.758
O10 1.226 -2.123 2.730
C11 -0.797 -0.644 -0.064
H12 -0.292 0.621 -4.186
H13 1.429 0.218 -4.413
H14 0.979 1.543 -3.310
H15 -1.491 0.286 -1.929
H16 -0.597 2.416 -1.302
H17 0.987 1.673 -1.041
H18 -1.296 1.802 0.963
H19 0.400 2.224 1.219
H20 1.050 -0.115 0.878
H21 -1.478 -0.118 2.593
H22 0.138 0.288 3.170
H23 -0.487 -2.021 3.767
H24 -0.715 -2.424 2.069
H25 1.556 -1.992 1.839
H26 -0.486 -1.679 -0.216
H27 -1.859 -0.658 0.196

Bonds of each atom but hydrogen, with their lengths:
C1: S2 1.795, H12 1.090, H13 1.087, H14 1.087
S2: C1 1.795, O3 1.488, C4 1.816
O3: S2 1.488
C4: S2 1.816, C5 1.542, C11 1.541, H15 1.092
C5: C4 1.542, C6 1.530, H16 1.089, H17 1.091
C6: C5 1.530, C7 1.526, H18 1.094, H19 1.089
C7: C6 1.526, C8 1.519, C11 1.531, H20 1.095
C8: C7 1.519, C9 1.519, H21 1.096, H22 1.092
C9: C8 1.519, O10 1.419, H23 1.089, H24 1.094
O10: C9 1.419, H25 0.959
C11: C4 1.541, C7 1.531, H26 1.091, H27 1.093

Angles: C1–S2–O3 107°, C1–S2–C4 98°, O3–S2–C4 107°, S2–C4–C5 113°, S2–C4–C11 108°, C5–C4–C11 106°, C4–C5–C6 105°, C5–C6–C7 103°, C6–C7–C8 115°, C6–C7–C11 102°, C8–C7–C11 114°, C7–C8–C9 113°, C8–C9–O10 113°, C4–C11–C7 105°

CC(=O)C[C@@H]1C[C@@H]1CC#N

Positions:
C1 2.123 1.843 0.660
C2 1.583 0.897 -0.376
O3 2.296 0.170 -1.029
C4 0.076 0.917 -0.587
C5 -0.430 -0.349 -1.219
C6 -1.897 -0.662 -1.302
C7 -1.007 -1.464 -0.391
C8 -1.185 -1.315 1.104
C9 0.091 -1.227 1.820
N10 1.103 -1.110 2.367
H11 3.203 1.909 0.577
H12 1.860 1.457 1.645
H13 1.671 2.829 0.554
H14 -0.129 1.774 -1.238
H15 -0.421 1.141 0.358
H16 0.173 -0.679 -2.052
H17 -2.277 -1.126 -2.198
H18 -2.580 0.027 -0.823
H19 -0.749 -2.465 -0.709
H20 -1.752 -0.413 1.337
H21 -1.752 -2.154 1.504

Bonds of each atom but hydrogen, with their lengths:
C1: C2 1.503, H11 1.085, H12 1.090, H13 1.090
C2: C1 1.503, O3 1.210, C4 1.522
O3: C2 1.210
C4: C2 1.522, C5 1.503, H14 1.096, H15 1.091
C5: C4 1.503, C6 1.502, C7 1.504, H16 1.080
C6: C5 1.502, C7 1.505, H17 1.078, H18 1.082
C7: C5 1.504, C6 1.505, C8 1.513, H19 1.082
C8: C7 1.513, C9 1.466, H20 1.091, H21 1.089
C9: C8 1.466, N10 1.156
N10: C9 1.156

Angles: C1–C2–O3 123°, C1–C2–C4 116°, O3–C2–C4 121°, C2–C4–C5 112°, C4–C5–C6 122°, C4–C5–C7 121°, C6–C5–C7 60°, C5–C6–C7 60°, C5–C7–C6 60°, C5–C7–C8 121°, C6–C7–C8 118°, C7–C8–C9 113°, C8–C9–N10 177°

COC(=O)C[C@@](N)(O)CF

Positions:
C1 -0.196 -2.558 2.147
O2 0.078 -1.987 0.861
C3 -0.690 -0.940 0.545
O4 -1.566 -0.517 1.261
C5 -0.329 -0.355 -0.794
C6 0.183 1.078 -0.623
N7 -0.883 1.948 -0.237
O8 1.222 1.104 0.356
C9 0.735 1.599 -1.938
F10 1.887 0.890 -2.264
H11 0.002 -1.828 2.927
H12 0.471 -3.407 2.235
H13 -1.234 -2.872 2.205
H14 -1.220 -0.343 -1.419
H15 0.439 -0.962 -1.267
H16 -1.424 1.525 0.508
H17 -0.501 2.819 0.104
H18 2.001 0.689 -0.030
H19 1.007 2.648 -1.834
H20 0.015 1.470 -2.742

Bonds of each atom but hydrogen, with their lengths:
C1: O2 1.433, H11 1.087, H12 1.083, H13 1.086
O2: C1 1.433, C3 1.336
C3: O2 1.336, O4 1.208, C5 1.505
O4: C3 1.208
C5: C3 1.505, C6 1.531, H14 1.088, H15 1.087
C6: C5 1.531, N7 1.429, O8 1.428, C9 1.518
N7: C6 1.429, H16 1.013, H17 1.010
O8: C6 1.428, H18 0.963
C9: C6 1.518, F10 1.391, H19 1.089, H20 1.087
F10: C9 1.391

Angles: C1–O2–C3 114°, O2–C3–O4 123°, O2–C3–C5 112°, O4–C3–C5 124°, C3–C5–C6 110°, C5–C6–N7 111°, C5–C6–O8 110°, C5–C6–C9 110°, N7–C6–O8 110°, N7–C6–C9 107°, O8–C6–C9 109°, C6–C9–F10 109°

C#CC/C=C/C=C/C(=C)C

Positions:
C1 -0.390 4.138 -1.951
C2 -0.062 3.878 -0.821
C3 0.334 3.555 0.547
C4 0.361 2.085 0.859
C5 0.056 1.100 0.005
C6 0.099 -0.303 0.366
C7 -0.210 -1.296 -0.488
C8 -0.181 -2.717 -0.166
C9 -0.512 -3.622 -1.101
C10 0.222 -3.134 1.218
H11 -0.677 4.375 -2.945
H12 -0.345 4.058 1.241
H13 1.322 3.982 0.739
H14 0.658 1.834 1.872
H15 -0.241 1.349 -1.007
H16 0.400 -0.539 1.381
H17 -0.509 -1.038 -1.499
H18 -0.802 -3.315 -2.096
H19 -0.499 -4.681 -0.886
H20 -0.448 -2.705 1.964
H21 1.229 -2.790 1.452
H22 0.197 -4.216 1.316

Bonds of each atom but hydrogen, with their lengths:
C1: C2 1.205, H11 1.061
C2: C1 1.205, C3 1.460
C3: C2 1.460, C4 1.503, H12 1.093, H13 1.093
C4: C3 1.503, C5 1.339, H14 1.085
C5: C4 1.339, C6 1.449, H15 1.084
C6: C5 1.449, C7 1.346, H16 1.085
C7: C6 1.346, C8 1.457, H17 1.085
C8: C7 1.457, C9 1.343, C10 1.501
C9: C8 1.343, H18 1.081, H19 1.081
C10: C8 1.501, H20 1.091, H21 1.090, H22 1.087

Angles: C1–C2–C3 180°, C2–C3–C4 115°, C3–C4–C5 126°, C4–C5–C6 123°, C5–C6–C7 123°, C6–C7–C8 125°, C7–C8–C9 120°, C7–C8–C10 119°, C9–C8–C10 121°